Isomers, calculated (isolated molecules, 298.15 K)

C19H31NOS (±1.3 kJ/mol)

isomer	enthalpy above the lowest of these (kJ/mol)
C(=N/[C@H]1CC[C@H]2COCCCC[C@@]23CC[C@@H]13)/[C@H]1CCCCS1	0.0
C(=N/[C@H]1CC[C@H]2COCCCC[C@]23CC[C@H]13)/[C@@H]1CCCCS1	4.3
C(=N/[C@H]1CC[C@H]2COCCCC[C@]23CC[C@@H]13)/[C@H]1CCCCS1	28.2
C(=N/[C@H]1CC[C@H]2COCCCC[C@@]23CC[C@H]13)/[C@@H]1CCCCS1	56.3

C16H18N2 (±1.2 kJ/mol)

isomer	enthalpy above the lowest of these (kJ/mol)
CN(/C=C/c1ccncc1)CCc1ccccc1	0.0
CN(/C=C\c1ccncc1)CCc1ccccc1	21.6

C10H16F2N2O4 (±1.2 kJ/mol)

isomer	enthalpy above the lowest of these (kJ/mol)
O=[N+]([O-])[C@H]1C[C@H](F)N[C@@H](O[C@H]2CC[C@@H]2OCF)C1	0.0
O=[N+]([O-])[C@H]1C[C@H](F)N[C@@H](O[C@@H]2CC[C@@H]2OCF)C1	3.6
O=[N+]([O-])[C@H]1C[C@H](F)N[C@H](O[C@@H]2CC[C@@H]2OCF)C1	8.6
O=[N+]([O-])[C@H]1C[C@@H](F)N[C@H](O[C@H]2CC[C@H]2OCF)C1	18.8

C12H15NO2 (±3 kJ/mol)

isomer	enthalpy above the lowest of these (kJ/mol)
CCCOC(=O)/C=C/c1ccc(N)cc1	0.0
Cc1ccc(/C=C/C(=O)OCCN)cc1	22.2
CC(C)COC(=O)/C=C/c1ccncc1	30.3